Geometry and vibrations (computed, gas phase, Å, at the energy minimum)

**C1CC[C@H]2CCCC[C@H]3CCNC[C@@]23CC1, C15H27N**

43
C1CC[C@H]2CCCC[C@H]3CCNC[C@@]23CC1 C15H27N
H -2.8594 1.6414 -0.8029
H -3.1954 -0.6518 0.2774
C 0.6526 -0.9198 -1.1409
H 1.8953 0.1063 -2.3859
C 1.3193 0.5110 0.8507
C -0.0622 1.5200 -0.9322
C -1.0452 -1.4955 1.3998
H 3.0942 -1.4098 -0.2123
H -0.5948 -2.2059 3.3617
C 0.1830 0.1873 -0.1769
H 1.0584 1.4837 1.2871
H -2.2090 -1.3377 -0.9828
C 1.5139 -0.4303 2.0523
H -2.5044 1.3499 -3.3555
C -1.1445 -0.2236 0.5316
H 0.7341 -1.8663 -0.6035
C -0.6067 1.5041 -2.3619
C 2.6710 0.6833 0.1323
C 0.4231 -0.3212 3.1169
H 2.6788 1.5948 -0.4684
C -1.9540 0.8072 -2.5853
H 0.8462 -0.5366 4.0991
H -0.2832 -2.1651 1.0032
H 3.4581 0.8043 0.8803
H -1.6613 -0.8194 3.3463
H -3.8341 0.4580 -1.6388
C -2.8108 0.6864 -1.3334
H 0.1343 1.0780 -3.0419
N 1.9458 -0.7057 -1.7824
H -1.9811 -2.0517 1.3202
C -2.3611 -0.4279 -0.3918
H 0.8693 2.0832 -0.9745
H -1.3951 0.6149 1.1953
H 2.4636 -0.1461 2.5107
H -0.7028 2.5514 -2.6569
C -0.7710 -1.2434 2.8759
H 3.9348 -0.3222 -1.3035
H -0.0913 -1.0737 -1.9216
H 1.6388 -1.4686 1.7349
H -1.8000 -0.1989 -2.9829
H 0.0903 0.7189 3.1552
C 2.9884 -0.4863 -0.7879
H -0.7259 2.1237 -0.3069

Harmonic vibrations (cm^-1): 82, 95, 134, 150, 168, 203, 228, 252, 271, 289, 321, 335, 348, 361, 387, 407, 455, 461, 472, 514, 534, 536, 587, 626, 700, 749, 753, 786, 807, 834, 850, 867, 876, 902, 918, 934, 948, 952, 963, 982, 993, 1025, 1030, 1052, 1063, 1078, 1088, 1098, 1101, 1122, 1140, 1149, 1153, 1165, 1167, 1200, 1221, 1235, 1242, 1249, 1261, 1264, 1274, 1306, 1308, 1321, 1328, 1332, 1351, 1356, 1371, 1374, 1375, 1380, 1384, 1388, 1393, 1396, 1401, 1405, 1408, 1412, 1413, 1479, 1483, 1485, 1490, 1492, 1494, 1495, 1501, 1503, 1510, 1514, 1518, 1520, 2976, 2982, 3006, 3020, 3021, 3023, 3025, 3028, 3029, 3030, 3033, 3034, 3044, 3050, 3054, 3057, 3058, 3064, 3067, 3070, 3076, 3077, 3085, 3093, 3096, 3107, 3508
Zero-point energy: 11.035 eV
Entropy at 298.15 K (vibrations below 60 cm^-1 counted as 60): 480.1 J/(mol K)
Rotational constants (GHz): 0.678, 0.538, 0.362

**C1CC[C@H]2CCCC[C@H]3COC[C@H]3[C@@H]2CC1, C15H26O**

42
C1CC[C@H]2CCCC[C@H]3COC[C@H]3[C@@H]2CC1 C15H26O
H -0.9515 2.5680 0.8047
H 1.7412 -2.0692 0.6140
H 1.1037 0.8715 3.0117
C 0.0171 -2.0586 -1.7246
H -0.9818 -1.6156 3.5283
H 1.6481 2.0052 -0.6227
H 1.0658 -3.7908 -1.0318
H 2.1537 -0.1459 2.0123
C -1.0508 2.6238 -2.0224
C -0.0319 2.9201 0.3288
H 0.5942 1.2597 -2.4086
C -0.0736 -1.9488 3.0131
H 1.2496 -0.2364 -0.3350
H -0.8423 0.2799 1.7955
H -0.2382 -2.6080 -2.6325
H -2.0981 2.5195 -1.7228
H 0.3636 3.7037 0.9772
C 0.7950 -2.6056 0.7222
H 1.0292 -3.4920 1.3162
H -0.9360 4.4430 -0.9018
C 0.3145 -3.0990 -0.6436
H -0.5931 -3.6917 -0.4894
C 0.4291 0.3648 0.0664
C -0.3365 3.5396 -1.0332
H -1.6112 0.7396 -0.4400
C -0.7323 0.3206 -0.9433
O 1.0319 -1.1468 3.4086
H -1.2268 -2.0058 1.2127
C -0.4729 1.2147 -2.1736
H 0.1345 -2.9783 3.3012
H -1.0607 3.1146 -2.9983
H 1.6517 1.8091 1.0970
C 1.1652 -0.0776 2.4779
C -0.2105 -1.7528 1.5112
C 0.9971 1.7887 0.2270
H -1.7818 -0.9903 -2.2519
C -1.1336 -1.1010 -1.3810
H -0.9518 0.7581 -3.0416
C 0.0534 -0.2320 1.4265
H -1.7599 -1.5633 -0.6191
H 0.9227 -1.4965 -1.9665
H 0.6142 3.8617 -1.4689

Harmonic vibrations (cm^-1): 52, 81, 117, 144, 171, 183, 197, 241, 264, 273, 277, 305, 332, 362, 402, 406, 442, 467, 490, 511, 553, 591, 678, 722, 781, 793, 807, 819, 843, 847, 880, 887, 902, 919, 949, 950, 964, 977, 998, 1000, 1021, 1037, 1048, 1054, 1087, 1095, 1104, 1115, 1125, 1136, 1139, 1143, 1164, 1178, 1209, 1221, 1229, 1240, 1243, 1259, 1270, 1272, 1286, 1292, 1307, 1318, 1321, 1325, 1339, 1346, 1365, 1368, 1370, 1379, 1383, 1391, 1396, 1399, 1399, 1404, 1406, 1414, 1421, 1489, 1490, 1494, 1495, 1497, 1504, 1506, 1517, 1524, 1526, 1535, 2993, 2996, 3007, 3008, 3012, 3014, 3014, 3024, 3025, 3026, 3029, 3036, 3042, 3049, 3057, 3059, 3064, 3065, 3068, 3071, 3072, 3074, 3079, 3093, 3096, 3101
Zero-point energy: 10.684 eV
Entropy at 298.15 K (vibrations below 60 cm^-1 counted as 60): 487.4 J/(mol K)
Rotational constants (GHz): 0.787, 0.421, 0.303